**Computed geometry (isolated molecules, Å, at the energy minimum)**

**CC(=O)O[C@@H]1C=C1[N+](=O)[O-], C5H5NO4**

15
CC(=O)O[C@@H]1C=C1[N+](=O)[O-]
C 0.221 -0.050 -0.932
O 3.197 -1.262 -0.771
C 0.950 -1.300 -1.051
C -1.147 1.763 1.927
C -1.085 1.181 0.550
H 0.242 0.726 -1.685
C -0.325 -1.423 -1.235
O 0.059 0.473 0.374
H -2.127 2.194 2.093
H -1.201 -2.007 -1.439
O -1.912 1.306 -0.312
H -0.384 2.533 2.022
O 2.223 -3.166 -1.204
N 2.223 -1.962 -1.004
H -0.934 0.995 2.667

Rotational constants (GHz): 3.665, 0.645, 0.588

**CC(C)(C)C1=CC1, C7H12**

19
CC(C)(C)C1=CC1
H -1.876 0.150 1.233
H 0.822 1.872 -0.719
H -1.789 -0.630 -1.752
C 1.738 -0.112 1.605
C 0.692 -0.475 0.583
H -0.431 1.532 -1.921
C -1.377 0.833 0.545
C -0.349 0.092 -0.311
C -1.020 -1.034 -1.092
C 1.360 -1.472 1.068
H -0.291 -1.569 -1.700
H 1.056 0.574 -1.895
H 1.565 -2.524 1.119
H -2.132 1.293 -0.093
C 0.319 1.079 -1.271
H 1.430 0.169 2.608
H -0.896 1.618 1.130
H 2.667 0.349 1.279
H -1.489 -1.747 -0.414

Rotational constants (GHz): 3.852, 2.013, 1.876

**CC(C)(C)C1=C[C@@H]1C1CC1, C10H16**

26
CC(C)(C)C1=C[C@@H]1C1CC1
H -0.091 1.481 2.634
H 2.070 -1.072 -0.391
H -2.211 0.077 2.984
C -0.650 -1.757 -0.595
H 1.696 1.365 -2.252
H 0.801 1.344 1.111
C 0.116 -0.644 -1.263
C 0.184 0.801 1.827
C -1.900 1.421 0.599
H 3.284 -1.279 -2.571
H -2.177 2.099 1.408
H 3.223 0.930 -1.359
C 1.612 -0.611 -1.257
C 2.317 0.586 -1.834
H 1.756 -0.827 -3.453
H -2.801 -0.949 1.670
C -1.905 -0.552 2.147
H -0.931 -2.793 -0.642
C 2.354 -0.733 -2.558
H -1.327 -1.388 2.540
C -1.077 0.255 1.152
H -1.325 1.982 -0.138
H 0.781 -0.009 2.248
C -0.669 -0.613 0.019
H -0.316 -0.176 -2.149
H -2.811 1.061 0.123

Rotational constants (GHz): 2.535, 0.756, 0.689